Bonds broken and formed, calculated (isolated molecules, 298.15 K, bond dissociation enthalpies in kJ/mol, machine-learned potential, ±2 kJ/mol)

COC1CCN(Cl)CC1 + water, O → OC1CCN(Cl)CC1 + methanol, CO; broken C-O in COC1CCN(Cl)CC1 362.5, O-H in water, O 496.4; formed C-O in OC1CCN(Cl)CC1 400.1, O-H in methanol, CO 438.1; ΔH 858.9 - 838.2 = 20.7 kJ/mol

COC(=O)c1cccc(NC(=O)CC(C)=O)c1 + hydrogen, [H][H] → CC(=O)CC(=O)Nc1ccccc1 + methyl formate, COC=O; broken C-C in COC(=O)c1cccc(NC(=O)CC(C)=O)c1 450.8, H-H in hydrogen, [H][H] 435.4; formed C-H in CC(=O)CC(=O)Nc1ccccc1 470.7, C-H in methyl formate, COC=O 415.9; ΔH 886.2 - 886.6 = -0.4 kJ/mol

C#Cc1cc(C=O)nc(C(=O)O)n1 + chlorine, ClCl → O=CCl + C#Cc1cc(Cl)nc(C(=O)O)n1; broken C-C in C#Cc1cc(C=O)nc(C(=O)O)n1 385.3, Cl-Cl in chlorine, ClCl 242.0; formed C-Cl in O=CCl 347.1, C-Cl in C#Cc1cc(Cl)nc(C(=O)O)n1 385.8; ΔH 627.3 - 732.9 = -105.6 kJ/mol

CC(C)(CCN)[N+](=O)[O-] + hydrogen fluoride, F → NF + CCC(C)(C)[N+](=O)[O-]; broken N-C in CC(C)(CCN)[N+](=O)[O-] 359.3, F-H in hydrogen fluoride, F 570.3; formed N-F in NF 291.8, C-H in CCC(C)(C)[N+](=O)[O-] 425.3; ΔH 929.6 - 717.1 = 212.5 kJ/mol